# Enthalpies of homolysis, computed (gas phase, 298.15 K, some bonds left out, ±2 kJ/mol)

## O=C(F)C1CCCNC1

{"bond": "C-F", "radicals_formed": "O=[C]C1CCCNC1 + [F]", "enthalpy_of_homolysis_kj_per_mol": 508}
{"bond": "C-H", "radicals_formed": "O=C(F)C1C[CH]CNC1 + [H]", "enthalpy_of_homolysis_kj_per_mol": 418}
{"bond": "C-H", "radicals_formed": "O=C(F)C1[CH]CCNC1 + [H]", "enthalpy_of_homolysis_kj_per_mol": 415}
{"bond": "C-C", "radicals_formed": "O=[C]F + [CH]1CCCNC1", "enthalpy_of_homolysis_kj_per_mol": 404}
{"bond": "N-H", "radicals_formed": "O=C(F)C1CCC[N]C1 + [H]", "enthalpy_of_homolysis_kj_per_mol": 401}
{"bond": "C-H", "radicals_formed": "O=C(F)C1CC[CH]NC1 + [H]", "enthalpy_of_homolysis_kj_per_mol": 385}
{"bond": "C-H", "radicals_formed": "O=C(F)[C]1CCCNC1 + [H]", "enthalpy_of_homolysis_kj_per_mol": 382}

## O=C(O)C12CCCC1C2

{"bond": "C-H", "radicals_formed": "O=C(O)C12CCC[C]1C2 + [H]", "enthalpy_of_homolysis_kj_per_mol": 461}
{"bond": "C-O", "radicals_formed": "O=[C]C12CCCC1C2 + [OH]", "enthalpy_of_homolysis_kj_per_mol": 455}
{"bond": "O-H", "radicals_formed": "[O]C(=O)C12CCCC1C2 + [H]", "enthalpy_of_homolysis_kj_per_mol": 455}
{"bond": "C-H", "radicals_formed": "O=C(O)C12[CH]C1CCC2 + [H]", "enthalpy_of_homolysis_kj_per_mol": 451}
{"bond": "C-C", "radicals_formed": "O=[C]O + C1C[C]2CC2C1", "enthalpy_of_homolysis_kj_per_mol": 442}
{"bond": "C-H", "radicals_formed": "O=C(O)C12[CH]CCC1C2 + [H]", "enthalpy_of_homolysis_kj_per_mol": 410}
{"bond": "C-H", "radicals_formed": "O=C(O)C12C[CH]CC1C2 + [H]", "enthalpy_of_homolysis_kj_per_mol": 408}
{"bond": "C-H", "radicals_formed": "O=C(O)C12CC[CH]C1C2 + [H]", "enthalpy_of_homolysis_kj_per_mol": 406}

## O=C(O)C1CCC(F)N1

{"bond": "C-F", "radicals_formed": "O=C(O)C1CC[CH]N1 + [F]", "enthalpy_of_homolysis_kj_per_mol": 479}
{"bond": "O-H", "radicals_formed": "[O]C(=O)C1CCC(F)N1 + [H]", "enthalpy_of_homolysis_kj_per_mol": 461}
{"bond": "C-O", "radicals_formed": "O=[C]C1CCC(F)N1 + [OH]", "enthalpy_of_homolysis_kj_per_mol": 457}
{"bond": "N-H", "radicals_formed": "O=C(O)C1CCC(F)[N]1 + [H]", "enthalpy_of_homolysis_kj_per_mol": 431}
{"bond": "C-H", "radicals_formed": "O=C(O)C1C[CH]C(F)N1 + [H]", "enthalpy_of_homolysis_kj_per_mol": 420}
{"bond": "C-H", "radicals_formed": "O=C(O)C1CC[C](F)N1 + [H]", "enthalpy_of_homolysis_kj_per_mol": 414}
{"bond": "C-H", "radicals_formed": "O=C(O)C1[CH]CC(F)N1 + [H]", "enthalpy_of_homolysis_kj_per_mol": 413}
{"bond": "C-C", "radicals_formed": "O=[C]O + FC1CC[CH]N1", "enthalpy_of_homolysis_kj_per_mol": 358}
{"bond": "C-H", "radicals_formed": "O=C(O)[C]1CCC(F)N1 + [H]", "enthalpy_of_homolysis_kj_per_mol": 333}